## Calculated vibrations of CC(=O)Oc1ccc2c(C(C)(C)C)c[nH]c2c1, C14H17NO2 (isolated molecules, harmonic)

Frequencies (harmonic, cm-1): 21, 46, 62, 79, 87, 109, 143, 194, 220, 233, 251, 281, 292, 309, 324, 338, 347, 358, 387, 412, 434, 482, 497, 528, 574, 594, 621, 632, 652, 693, 765, 775, 810, 816, 826, 848, 856, 925, 945, 952, 956, 961, 973, 1030, 1033, 1053, 1058, 1070, 1115, 1142, 1170, 1209, 1246, 1248, 1256, 1273, 1302, 1330, 1355, 1375, 1398, 1399, 1408, 1427, 1432, 1480, 1485, 1487, 1491, 1491, 1497, 1508, 1510, 1525, 1536, 1596, 1626, 1673, 1818, 3026, 3029, 3033, 3067, 3102, 3103, 3106, 3109, 3120, 3123, 3142, 3183, 3196, 3212, 3218, 3263, 3695
Zero-point energy: 744.0 kJ/mol
Entropy at 298.15 K (vibrations below 60 cm^-1 counted as 60): 541.4 J/(mol K)
Rotational constants (GHz): 1.327, 0.222, 0.204